Acidities, calculated (gas phase, 298.15 K, machine-learned potential, ±1.9 kJ/mol):

**CC(=O)C=CC[N+](=O)[O-]**

ion formed: atom, deprotonation enthalpy (kJ/mol)
CC(=O)C=C[CH-][N+](=O)[O-]: C, 1362.8
[CH2-]C(=O)C=CC[N+](=O)[O-]: C, 1472.6

**CC(=O)CC=CBr**

CC(=O)[CH-]C=CBr: C, 1443.1
[CH2-]C(=O)CC=CBr: C, 1510.5

**CC(=O)CC=CC=O**

CC(=O)[CH-]C=CC=O: C, 1388.8
[CH2-]C(=O)CC=CC=O: C, 1487.9

**CC(=O)CC=CCC=O**

CC(=O)CC=C[CH-]C=O: C, 1441.7
CC(=O)[CH-]C=CCC=O: C, 1448.1
[CH2-]C(=O)CC=CCC=O: C, 1508.7

**CC(=O)CC=CCN**

CC(=O)[CH-]C=CCN: C, 1469.0
[CH2-]C(=O)CC=CCN: C, 1507.9
CC(=O)CC=CC[NH-]: N, 1609.6

**CC(=O)CC=CCS**

CC(=O)CC=CC[S-]: S, 1443.2
CC(=O)[CH-]C=CCS: C, 1456.1
[CH2-]C(=O)CC=CCS: C, 1515.2